## Enthalpies of isomers of C4H3F4NO2, calculated (gas phase, 298.15 K, ±0.9 kJ/mol)

| isomer | ΔH relative to the lowest isomer listed (kJ/mol) |
| --- | --- |
| O=C(CF)/N=C/OC(F)(F)F | 0.0 |
| O=C(CF)/N=C\OC(F)(F)F | 2.3 |